**Computed enthalpies of homolysis of COCCN=C(COC(C)=O)OC (isolated molecules, 298.15 K, ±0.6 kcal/mol)**

bond: radicals formed, enthalpy of homolysis (kcal/mol)
C-O: methyl radical ([CH3]) + COC(COC(C)=O)=NCC[O], 83.3
C-O: methoxy radical (C[O]) + [CH2]CN=C(COC(C)=O)OC, 87.0
C-C: [CH2]OC + [CH2]N=C(COC(C)=O)OC, 76.9
C-N: [CH2]COC + COC(=[N])COC(C)=O, 82.1
C-C: CO[C]=NCCOC + [CH2]OC(C)=O, 91.5
C-O: [CH2]C(=NCCOC)OC + CC([O])=O, 79.5
C-O: COCCN=C(C[O])OC + acetyl radical (C[C]=O), 99.5
C-C: COCCN=C(CO[C]=O)OC + methyl radical ([CH3]), 95.5
C-O: COCCN=[C]COC(C)=O + methoxy radical (C[O]), 95.8
C-O: COCCN=C([O])COC(C)=O + methyl radical ([CH3]), 71.5
C-H: [CH2]OCCN=C(COC(C)=O)OC + hydrogen atom ([H]), 97.2
C-H: CO[CH]CN=C(COC(C)=O)OC + hydrogen atom ([H]), 96.8
C-H: COC[CH]N=C(COC(C)=O)OC + hydrogen atom ([H]), 89.4
C-H: COCCN=C([CH]OC(C)=O)OC + hydrogen atom ([H]), 93.7
C-H: [CH2]C(=O)OCC(=NCCOC)OC + hydrogen atom ([H]), 98.9
C-H: [CH2]OC(COC(C)=O)=NCCOC + hydrogen atom ([H]), 98.0